Calculated bond strengths (isolated molecules, 298.15 K, machine-learned potential, ±2 kJ/mol)

COP(=O)(OC)OC=CSC:

bond: radicals formed, bond dissociation enthalpy (kJ/mol)
O-P: C[O] (methoxy radical) + CO[P](=O)OC=CSC, 474
C-H: COP(=O)(OC)O[C]=CSC + [H] (hydrogen atom), 469
C-H: COP(=O)(OC)OC=[C]SC + [H] (hydrogen atom), 439
C-O: COP([O])(=O)OC + [CH]=CSC, 434
C-H: [CH2]OP(=O)(OC)OC=CSC + [H] (hydrogen atom), 421
C-H: [CH2]SC=COP(=O)(OC)OC + [H] (hydrogen atom), 393
C-S: [CH]=COP(=O)(OC)OC + C[S], 368
O-P: CO[P](=O)OC + CSC=C[O], 334
C-O: [CH3] (methyl radical) + COP([O])(=O)OC=CSC, 314
C-S: COP(=O)(OC)OC=C[S] + [CH3] (methyl radical), 272

C=CC=CC(=C)NC(C)=O:

C-C: [CH]=C (vinyl radical) + [CH]=CC(=C)NC(C)=O, 481
C-H: [CH]=C(C=CC=C)NC(C)=O + [H] (hydrogen atom), 477
C-C: [CH]=CC=C + C=[C]NC(C)=O, 475
C-H: [CH]=CC=CC(=C)NC(C)=O + [H] (hydrogen atom), 468
C-H: C=CC=[C]C(=C)NC(C)=O + [H] (hydrogen atom), 445
C-H: C=C[C]=CC(=C)NC(C)=O + [H] (hydrogen atom), 422
C-H: [CH2]C(=O)NC(=C)C=CC=C + [H] (hydrogen atom), 409
C-H: C=[C]C=CC(=C)NC(C)=O + [H] (hydrogen atom), 409
N-H: C=CC=CC(=C)[N]C(C)=O + [H] (hydrogen atom), 399
C-N: C=[C]C=CC=C + CC([NH])=O, 388
C-C: C=CC=CC(=C)N[C]=O + [CH3] (methyl radical), 367
C-N: C=CC=CC(=C)[NH] + C[C]=O (acetyl radical), 342

O=C=NCCCO:

O-H: [O]CCCN=C=O + [H] (hydrogen atom), 442
C-H: O=C=NC[CH]CO + [H] (hydrogen atom), 422
C-O: [CH2]CCN=C=O + [OH] (hydroxyl radical), 399
C-H: O=C=NCC[CH]O + [H] (hydrogen atom), 397
C-H: O=C=N[CH]CCO + [H] (hydrogen atom), 394
C-N: [N]=C=O + [CH2]CCO, 390
C-C: [CH2]CN=C=O + [CH2]O, 371
C-C: [CH2]N=C=O + [CH2]CO, 356

CCC1(C)OCCO1:

C-H: [CH2]C1(CC)OCCO1 + [H] (hydrogen atom), 434
C-H: [CH2]CC1(C)OCCO1 + [H] (hydrogen atom), 426
C-H: C[CH]C1(C)OCCO1 + [H] (hydrogen atom), 420
C-H: CCC1(C)O[CH]CO1 + [H] (hydrogen atom), 399
C-C: [CH3] (methyl radical) + [CH2]C1(C)OCCO1, 386
C-C: CC[C]1OCCO1 + [CH3] (methyl radical), 365
C-C: [CH2]C (ethyl radical) + C[C]1OCCO1, 359